Acidities (computed, gas phase, 298.15 K, from a machine-learned potential, ±0.02 eV):

**O=CC1CC(O)OC1=O**

{"ion_formed": "O=C[C-]1CC(O)OC1=O", "atom": "C", "deprotonation_enthalpy_ev": 14.408}

**CCc1cc2ccc(CN)cc2o1**

{"ion_formed": "CCc1cc2ccc(C[NH-])cc2o1", "atom": "N", "deprotonation_enthalpy_ev": 16.945}

**CSc1nc(S(C)(=O)=O)c[nH]1**

{"ion_formed": "CSc1nc(S(C)(=O)=O)c[n-]1", "atom": "N", "deprotonation_enthalpy_ev": 14.169}
{"ion_formed": "[CH2-]S(=O)(=O)c1c[nH]c(SC)n1", "atom": "C", "deprotonation_enthalpy_ev": 15.934}